## Computed conformers of C[C@@H](CO[C@]1(Br)CCO[C@@H]1C=O)c1cccc(NO)c1C(C)(C)C (gas phase, atoms numbered as in the SMILES, hydrogens last, machine-learned potential, ±0.004 eV)

conformer  shape                                                                                           relative energy (eV)
1          C1-C2-C3-O4 -65°; C2-C3-O4-C5 -170°; C3-O4-C5-Br6 72°; O9-C10-C11-O12 -21°; C1-C2-C13-C14 -62°  0.000
2          C1-C2-C3-O4 -62°; C2-C3-O4-C5 175°; C3-O4-C5-Br6 -62°; O9-C10-C11-O12 140°; C1-C2-C13-C14 -58°  0.006
3          C1-C2-C3-O4 58°; C2-C3-O4-C5 139°; C3-O4-C5-Br6 64°; O9-C10-C11-O12 -15°; C1-C2-C13-C14 -46°    0.032
4          C1-C2-C3-O4 -59°; C2-C3-O4-C5 168°; C3-O4-C5-Br6 -63°; O9-C10-C11-O12 140°; C1-C2-C13-C14 -33°  0.106